Calculated forces (±0.009 eV/Å), one bond to hydrogen stretched or pressed. Atoms in the order of the SMILES, hydrogens last

molecule,bond,relaxed length (Å),length (Å),"force on H, away from its neighbour (eV/Å)",energy above the relaxed shape (eV)
N#CCCC(=O)/C=C/C(F)F,C9–H18,1.090,1.417,-4.406,0.986